**Reaction enthalpies from bond strengths, calculated (isolated molecules, 298.15 K, bond dissociation enthalpies in kJ/mol, ±2 kJ/mol)**

NC(=O)c1ccncc1 + OO -> NO + O=C(O)c1ccncc1; broken N-C in NC(=O)c1ccncc1 415, O-O in OO 210; formed N-O in NO 266, C-O in O=C(O)c1ccncc1 461; ΔH 625 - 727 = -102 kJ/mol

COCC(=O)N(C)CN + [H][H] -> COCC(=O)N(C)C + N; broken C-N in COCC(=O)N(C)CN 343, H-H in [H][H] 435; formed C-H in COCC(=O)N(C)C 389, N-H in N 449; ΔH 778 - 838 = -60 kJ/mol